**Calculated conformers (isolated molecules, atoms numbered as in the SMILES, hydrogens last, ±0.1 kcal/mol)**

CC(C)CCCc1ccc(F)cc1

conformer: shape | relative energy (kcal/mol)
1: C1-C2-C4-C5 -63°; C2-C4-C5-C6 -175°; C4-C5-C6-C7 -63°; C5-C6-C7-C8 104° | 0.00
2: C1-C2-C4-C5 175°; C2-C4-C5-C6 -176°; C4-C5-C6-C7 64°; C5-C6-C7-C8 73° | 0.05
3: C1-C2-C4-C5 62°; C2-C4-C5-C6 176°; C4-C5-C6-C7 -180°; C5-C6-C7-C8 -89° | 0.05
4: C1-C2-C4-C5 -180°; C2-C4-C5-C6 -60°; C4-C5-C6-C7 -61°; C5-C6-C7-C8 109° | 0.09
5: C1-C2-C4-C5 -180°; C2-C4-C5-C6 59°; C4-C5-C6-C7 175°; C5-C6-C7-C8 87° | 0.34

CCCBr

1: C1-C2-C3-Br4 -66° | 0.00
2: C1-C2-C3-Br4 180° | 0.08

11
CCCBr conformer 1, 0.00 kcal/mol
C -0.3082 0.2826 -1.2326
C 0.3916 0.5099 0.0975
C 0.2225 -0.6319 1.0757
Br -1.6309 -0.8247 1.6555
H -0.1434 1.1229 -1.9044
H -1.3814 0.1660 -1.0922
H 0.0679 -0.6172 -1.7199
H 1.4665 0.6274 -0.0661
H 0.0395 1.4321 0.5605
H 0.4881 -1.5897 0.6376
H 0.7877 -0.4774 1.9885

11
CCCBr conformer 2, 0.08 kcal/mol
C -0.8579 -0.1008 1.0407
C 0.0033 0.5900 -0.0102
C 0.7186 -0.4307 -0.8661
Br 1.8233 0.4261 -2.2209
H -1.6064 -0.7419 0.5752
H -0.2504 -0.7197 1.7007
H -1.3799 0.6307 1.6550
H 0.7396 1.2358 0.4680
H -0.6117 1.2254 -0.6475
H 1.3954 -1.0494 -0.2842
H 0.0260 -1.0655 -1.4107